## Computed enthalpies of isomers (gas phase, 298.15 K)

### C13H26OSi (±0.2 kcal/mol)

| isomer | ΔH relative to the lowest isomer listed (kcal/mol) |
| --- | --- |
| C[C@@H]1[C@@H]2OCC[C@@]2(C)CC[C@@H]1[Si](C)(C)C | 5.8 |
| C[C@@H]1[C@H]([Si](C)(C)C)CC[C@]2(C)CCO[C@@H]12 | 5.4 |
| C[C@@H]1[C@@H]2OCC[C@]2(C)CC[C@@H]1[Si](C)(C)C | 1.9 |
| C[C@@H]1[C@H]2OCC[C@@]2(C)CC[C@H]1[Si](C)(C)C | 0.0 |

### C6H11N7O3 (±0.3 kcal/mol)

| isomer | ΔH relative to the lowest isomer listed (kcal/mol) |
| --- | --- |
| NCC[C@@H](C/C=N\O)n1nnnc1[N+](=O)[O-] | 3.0 |
| NCC[C@@H](C/C=N/O)n1nnnc1[N+](=O)[O-] | 0.0 |

### C13H15NO5S (±0.9 kcal/mol)

| isomer | ΔH relative to the lowest isomer listed (kcal/mol) |
| --- | --- |
| CC(=O)c1c(CCO)cc2c(c1CO)S[C@@H]([N+](=O)[O-])C2 | 65.2 |
| COCc1ccc(C(N)=O)c(/C(=C/O)C(=O)OC)c1S | 0.0 |

### C14H24N6O (±0.9 kcal/mol)

| isomer | ΔH relative to the lowest isomer listed (kcal/mol) |
| --- | --- |
| C#Cc1ccnn1CCCN(CCN)[C@@H]1NC[C@H](OC)N1 | 61.2 |
| C=CCN(CC(C)C)[C@@H]1NCc2nn(C(N)=O)cc2[C@@H]1N | 0.0 |

### C16H22N4SSi (±0.3 kcal/mol)

| isomer | ΔH relative to the lowest isomer listed (kcal/mol) |
| --- | --- |
| C[Si](C)(CNN)c1cc2cnc(/C=C\[C@@H]3CN3)cc2cc1S | 2.0 |
| C[Si](C)(CNN)c1cc2cnc(/C=C/[C@@H]3CN3)cc2cc1S | 0.0 |

### C12H16N2O2S2 (±0.8 kcal/mol)

| isomer | ΔH relative to the lowest isomer listed (kcal/mol) |
| --- | --- |
| O=S(=O)(c1cncnc1)[C@@]12CCC[C@@H]1CSCC2 | 13.9 |
| O=C(NC1CCCC1)N[C@@H]1OCc2ccsc2S1 | 0.8 |
| CSc1cc(NC(C)=O)ccc1N[C@@H]1OCCS1 | 0.0 |

### C10H11N3O (±0.6 kcal/mol)

| isomer | ΔH relative to the lowest isomer listed (kcal/mol) |
| --- | --- |
| NN(C#Cc1cccnc1)[C@@H]1CCO1 | 95.0 |
| C#C[C@@H]1CC[C@@]1(C)Oc1ncncn1 | 56.0 |
| NNc1cccc2cc(NO)ccc12 | 51.9 |
| N#C[C@@H]1C[C@@H](NO)Cc2cnccc21 | 39.3 |
| c1cnc(CCCc2ccno2)nc1 | 34.2 |
| c1cnc(CCCc2ncco2)cn1 | 15.4 |
| CC(C)c1ncc2ncncc2c1O | 0.9 |
| N#Cc1c(CO)ncc2c1NCCC2 | 0.0 |

### C9H15BFN3O7S2 (±0.3 kcal/mol)

| isomer | ΔH relative to the lowest isomer listed (kcal/mol) |
| --- | --- |
| COCS(=O)(=O)[C@@]1(C(=O)O)[C@@H](NB(O)O)[C@@H](F)SC[C@@]1(N)C#N | 8.3 |
| COCS(=O)(=O)[C@@]1(C(=O)O)[C@@H](NB(O)O)[C@@H](F)SC[C@]1(N)C#N | 4.7 |
| COCS(=O)(=O)[C@@]1(C(=O)O)[C@@H](NB(O)O)[C@H](F)SC[C@@]1(N)C#N | 2.3 |
| COCS(=O)(=O)[C@@]1(C(=O)O)[C@@H](NB(O)O)[C@H](F)SC[C@]1(N)C#N | 0.0 |